# Effects of one substituent (computed, isolated molecules, 298.15 K, ±0.5 kcal/mol)

## Bond dissociation enthalpy

substituent: molecule | product | bond dissociation enthalpy (kcal/mol)
- methylthio: CSCCCCCN(C)C | [CH2]SC + [CH2]CCCN(C)C | 81.5
- cyclopropyl: CN(C)CCCCCC1CC1 | [CH2]CCCN(C)C + [CH2]C1CC1 | 86.1
- methyl: CCCCCCN(C)C | [CH2]C + [CH2]CCCN(C)C | 88.3
- isopropyl: CC(C)CCCCCN(C)C | [CH2]C(C)C + [CH2]CCCN(C)C | 88.6
- fluoro: CN(C)CCCCCF | [CH2]CCCN(C)C + [CH2]F | 92.1

- acetyl: C=Cc1cc2cccc(C(C)=O)c2[nH]1 | C=Cc1cc2cc[c]c(C(C)=O)c2[nH]1 + [H] | 112.3
- benzyl: C=Cc1cc2cccc(Cc3ccccc3)c2[nH]1 | C=Cc1cc2cc[c]c(Cc3ccccc3)c2[nH]1 + [H] | 112.9
- vinyl: C=Cc1cc2cccc(C=C)c2[nH]1 | C=Cc1cc2cc[c]c(C=C)c2[nH]1 + [H] | 113.2
- phenyl: C=Cc1cc2cccc(-c3ccccc3)c2[nH]1 | C=Cc1cc2cc[c]c(-c3ccccc3)c2[nH]1 + [H] | 113.2
- methoxycarbonyl: C=Cc1cc2cccc(C(=O)OC)c2[nH]1 | C=Cc1cc2cc[c]c(C(=O)OC)c2[nH]1 + [H] | 114.0

## Proton affinity

substituent: molecule | product | proton affinity (kcal/mol)
- acetyl: CC(=O)c1cc(S)on1 | CC(=O)c1cc(S)o[nH+]1 | 203.1
- ethynyl: C#Cc1cc(S)on1 | C#Cc1cc(S)o[nH+]1 | 206.0
- vinyl: C=Cc1cc(S)on1 | C=Cc1cc(S)o[nH+]1 | 209.9
- cyclobutyl: Sc1cc(C2CCC2)no1 | Sc1cc(C2CCC2)[nH+]o1 | 214.2
- aminomethyl: NCc1cc(S)on1 | NCc1cc(S)o[nH+]1 | 216.1